# Conformers, calculated (gas phase, atoms numbered as in the SMILES, hydrogens last, from a machine-learned potential, ±0.4 kJ/mol)

## CC[C@]1(Br)CCN[C@]1(/C=N\O)NCc1c[nH]cn1

conformer,shape,ΔE (kJ/mol)
1,C1-C2-C3-Br4 -57°; N7-C8-C9-N10 -145°; C9-N10-O11-H30 177°; N7-C8-N12-C13 59°; C8-N12-C13-C14 174°; hydrogen bond N12-H···O11 2.20 Å,0.0
2,C1-C2-C3-Br4 177°; N7-C8-C9-N10 -164°; C9-N10-O11-H30 174°; N7-C8-N12-C13 62°; C8-N12-C13-C14 173°; hydrogen bond N12-H···O11 2.20 Å,3.4
3,C1-C2-C3-Br4 -55°; N7-C8-C9-N10 -146°; C9-N10-O11-H30 177°; N7-C8-N12-C13 59°; C8-N12-C13-C14 -178°; hydrogen bond N12-H···O11 2.18 Å,3.5
4,C1-C2-C3-Br4 -61°; N7-C8-C9-N10 -140°; C9-N10-O11-H30 179°; N7-C8-N12-C13 55°; C8-N12-C13-C14 -107°; hydrogen bond N12-H···O11 2.18 Å,8.9
5,C1-C2-C3-Br4 -49°; N7-C8-C9-N10 -61°; C9-N10-O11-H30 -175°; N7-C8-N12-C13 165°; C8-N12-C13-C14 -174°; hydrogen bond N7-H···O11 2.18 Å,14.0

## CC[C@]1(Br)NCN(CO)[C@H]2[C@H]1CNCSC[C@H]2[Si](C)(C)C

conformer,shape,ΔE (kJ/mol)
1,C1-C2-C3-Br4 -172°; C6-N7-C8-O9 -61°; N7-C8-O9-H32 -178°; C16-C17-Si18-C19 54°; C2 on C3 equatorial; Br4 on C3 axial; C8 on N7 axial; C17 on C10 equatorial; C12 on C11 equatorial,0.0
2,C1-C2-C3-Br4 64°; C6-N7-C8-O9 -61°; N7-C8-O9-H32 -179°; C16-C17-Si18-C19 178°; C2 on C3 equatorial; Br4 on C3 axial; C8 on N7 axial; C17 on C10 equatorial; C12 on C11 equatorial,0.1
3,C1-C2-C3-Br4 -64°; C6-N7-C8-O9 -62°; N7-C8-O9-H32 -177°; C16-C17-Si18-C19 178°; C2 on C3 equatorial; Br4 on C3 axial; C8 on N7 axial; C17 on C10 equatorial; C12 on C11 equatorial,9.3
4,C1-C2-C3-Br4 65°; C6-N7-C8-O9 66°; N7-C8-O9-H32 -169°; C16-C17-Si18-C19 54°; C2 on C3 equatorial; Br4 on C3 axial; C8 on N7 axial; C17 on C10 equatorial; C12 on C11 equatorial,14.9

## CC[C@]1(Br)NCN(CO)[C@H]2[C@@H]([Si](C)(C)C)CSCNC[C@H]21

conformer,shape,ΔE (kJ/mol)
1,C1-C2-C3-Br4 -63°; C6-N7-C8-O9 -67°; N7-C8-O9-H32 37°; C10-C11-Si12-C13 94°; hydrogen bond O9-H···N5 2.10 Å,0.0
2,C1-C2-C3-Br4 71°; C6-N7-C8-O9 127°; N7-C8-O9-H32 -49°; C10-C11-Si12-C13 -37°,12.4
3,C1-C2-C3-Br4 -178°; C6-N7-C8-O9 126°; N7-C8-O9-H32 -48°; C10-C11-Si12-C13 -37°,18.0
4,C1-C2-C3-Br4 62°; C6-N7-C8-O9 -66°; N7-C8-O9-H32 -175°; C10-C11-Si12-C13 -152°; C2 on C3 equatorial; Br4 on C3 axial; C8 on N7 axial; C11 on C10 axial; C20 on C21 equatorial,19.7
5,C1-C2-C3-Br4 67°; C6-N7-C8-O9 -78°; N7-C8-O9-H32 -51°; C10-C11-Si12-C13 -158°; C2 on C3 axial; Br4 on C3 equatorial; C8 on N7 axial; C11 on C10 equatorial; C20 on C21 axial,20.0